# Computed conformers (isolated molecules, atoms numbered as in the SMILES, hydrogens last, ±0.1 kcal/mol)

## O=C(CCCO)/N=C/CCO

{"conformer": "1", "shape": "O1-C2-C3-C4 100°; C2-C3-C4-C5 65°; C3-C4-C5-O6 53°; C4-C5-O6-H18 -179°; O1-C2-N7-C8 -42°; hydrogen bond O11-H···O6 2.28 Å; hydrogen bond O11-H···N7 2.19 Å", "relative_energy_kcal_per_mol": 0.00}
{"conformer": "2", "shape": "O1-C2-C3-C4 47°; C2-C3-C4-C5 80°; C3-C4-C5-O6 -55°; C4-C5-O6-H18 177°; O1-C2-N7-C8 -54°; hydrogen bond O11-H···N7 2.16 Å", "relative_energy_kcal_per_mol": 0.36}
{"conformer": "3", "shape": "O1-C2-C3-C4 -26°; C2-C3-C4-C5 -76°; C3-C4-C5-O6 50°; C4-C5-O6-H18 50°; O1-C2-N7-C8 62°; hydrogen bond O6-H···O1 2.30 Å", "relative_energy_kcal_per_mol": 1.72}
{"conformer": "4", "shape": "O1-C2-C3-C4 -107°; C2-C3-C4-C5 63°; C3-C4-C5-O6 176°; C4-C5-O6-H18 67°; O1-C2-N7-C8 -43°; hydrogen bond O11-H···N7 2.16 Å", "relative_energy_kcal_per_mol": 1.94}
{"conformer": "5", "shape": "O1-C2-C3-C4 11°; C2-C3-C4-C5 72°; C3-C4-C5-O6 60°; C4-C5-O6-H18 67°; O1-C2-N7-C8 -53°", "relative_energy_kcal_per_mol": 2.94}

## C[C@@H](CC(=O)O)[C@@H]1C[C@@H](C(=O)[C@@]23CCCC[C@@H]2CC3)C[C@H]2NC[C@H]12

{"conformer": "1", "shape": "C1-C2-C3-C4 71°; C2-C3-C4-O5 -16°; C3-C4-O6-H31 179°; C1-C2-C7-C8 -159°; C8-C9-C10-O11 67°", "relative_energy_kcal_per_mol": 0.00}
{"conformer": "2", "shape": "C1-C2-C3-C4 -63°; C2-C3-C4-O5 -38°; C3-C4-O6-H31 177°; C1-C2-C7-C8 -162°; C8-C9-C10-O11 9°", "relative_energy_kcal_per_mol": 0.80}
{"conformer": "3", "shape": "C1-C2-C3-C4 -55°; C2-C3-C4-O5 120°; C3-C4-O6-H31 -180°; C1-C2-C7-C8 -171°; C8-C9-C10-O11 44°", "relative_energy_kcal_per_mol": 1.13}
{"conformer": "4", "shape": "C1-C2-C3-C4 -57°; C2-C3-C4-O5 118°; C3-C4-O6-H31 180°; C1-C2-C7-C8 -171°; C8-C9-C10-O11 -4°", "relative_energy_kcal_per_mol": 3.82}
{"conformer": "5", "shape": "C1-C2-C3-C4 -56°; C2-C3-C4-O5 117°; C3-C4-O6-H31 180°; C1-C2-C7-C8 -170°; C8-C9-C10-O11 -1°", "relative_energy_kcal_per_mol": 3.83}

## C[C@@H](CC(=O)O)[C@@H]1C[C@@H](C(=O)[C@]23CCCC[C@H]2CC3)C[C@@H]2NC[C@@H]12

{"conformer": "1", "shape": "C1-C2-C3-C4 -66°; C2-C3-C4-O5 -22°; C3-C4-O6-H31 177°; C1-C2-C7-C8 173°; C8-C9-C10-O11 50°", "relative_energy_kcal_per_mol": 0.00}
{"conformer": "2", "shape": "C1-C2-C3-C4 -166°; C2-C3-C4-O5 28°; C3-C4-O6-H31 -178°; C1-C2-C7-C8 73°; C8-C9-C10-O11 61°", "relative_energy_kcal_per_mol": 0.51}
{"conformer": "3", "shape": "C1-C2-C3-C4 -58°; C2-C3-C4-O5 117°; C3-C4-O6-H31 180°; C1-C2-C7-C8 173°; C8-C9-C10-O11 55°", "relative_energy_kcal_per_mol": 0.58}
{"conformer": "4", "shape": "C1-C2-C3-C4 -159°; C2-C3-C4-O5 40°; C3-C4-O6-H31 -178°; C1-C2-C7-C8 -60°; C8-C9-C10-O11 52°", "relative_energy_kcal_per_mol": 0.93}
{"conformer": "5", "shape": "C1-C2-C3-C4 -58°; C2-C3-C4-O5 117°; C3-C4-O6-H31 180°; C1-C2-C7-C8 66°; C8-C9-C10-O11 127°", "relative_energy_kcal_per_mol": 1.36}

## C[C@@H](CC(=O)O)[C@@H]1C[C@@H](C(=O)[C@]23CCCC[C@H]2CC3)C[C@@H]2NC[C@H]12

{"conformer": "1", "shape": "C1-C2-C3-C4 178°; C2-C3-C4-O5 -114°; C3-C4-O6-H31 -177°; C1-C2-C7-C8 61°; C8-C9-C10-O11 70°", "relative_energy_kcal_per_mol": 0.00}
{"conformer": "2", "shape": "C1-C2-C3-C4 -153°; C2-C3-C4-O5 32°; C3-C4-O6-H31 -177°; C1-C2-C7-C8 -172°; C8-C9-C10-O11 78°", "relative_energy_kcal_per_mol": 0.10}
{"conformer": "3", "shape": "C1-C2-C3-C4 -67°; C2-C3-C4-O5 -21°; C3-C4-O6-H31 177°; C1-C2-C7-C8 -180°; C8-C9-C10-O11 38°", "relative_energy_kcal_per_mol": 0.25}
{"conformer": "4", "shape": "C1-C2-C3-C4 -70°; C2-C3-C4-O5 -14°; C3-C4-O6-H31 178°; C1-C2-C7-C8 63°; C8-C9-C10-O11 75°", "relative_energy_kcal_per_mol": 0.30}
{"conformer": "5", "shape": "C1-C2-C3-C4 -149°; C2-C3-C4-O5 19°; C3-C4-O6-H31 -177°; C1-C2-C7-C8 -54°; C8-C9-C10-O11 71°", "relative_energy_kcal_per_mol": 4.20}

## CC(C)CC(=O)SCF

{"conformer": "1", "shape": "C1-C2-C4-C5 172°; C2-C4-C5-O6 -38°; C4-C5-S7-C8 175°; C5-S7-C8-F9 -90°", "relative_energy_kcal_per_mol": 0.00}
{"conformer": "2", "shape": "C1-C2-C4-C5 58°; C2-C4-C5-O6 72°; C4-C5-S7-C8 175°; C5-S7-C8-F9 -89°", "relative_energy_kcal_per_mol": 0.95}
{"conformer": "3", "shape": "C1-C2-C4-C5 -69°; C2-C4-C5-O6 66°; C4-C5-S7-C8 -179°; C5-S7-C8-F9 91°", "relative_energy_kcal_per_mol": 1.20}
{"conformer": "4", "shape": "C1-C2-C4-C5 65°; C2-C4-C5-O6 52°; C4-C5-S7-C8 -180°; C5-S7-C8-F9 -177°", "relative_energy_kcal_per_mol": 2.80}
{"conformer": "5", "shape": "C1-C2-C4-C5 -63°; C2-C4-C5-O6 92°; C4-C5-S7-C8 176°; C5-S7-C8-F9 -180°", "relative_energy_kcal_per_mol": 3.23}